# Effects of one substituent (computed, gas phase, 298.15 K, machine-learned potential, ±0.02 eV)

## Bond dissociation enthalpy

substituent: molecule; product; bond dissociation enthalpy (eV)
acetoxy: CC(=O)ONC(N)=S; CC(=O)O[N]C(N)=S + [H]; 3.820
4-methylphenyl: Cc1ccc(NC(N)=S)cc1; Cc1ccc([N]C(N)=S)cc1 + [H]; 3.906
phenyl: NC(=S)Nc1ccccc1; NC(=S)[N]c1ccccc1 + [H]; 3.940
carbamoyl: NC(=O)NC(N)=S; NC(=O)[N]C(N)=S + [H]; 4.003
cyanomethyl: N#CCNC(N)=S; N#CC[N]C(N)=S + [H]; 4.195

H: CN(C)C(=O)CCCO; CN(C)[C]=O + [CH2]CCO; 3.797
methyl: CCN(C)C(=O)CCCO; CCN(C)[C]=O + [CH2]CCO; 3.806
2-furyl: CN(Cc1ccco1)C(=O)CCCO; CN([C]=O)Cc1ccco1 + [CH2]CCO; 3.878
carboxy: CN(CC(=O)O)C(=O)CCCO; CN([C]=O)CC(=O)O + [CH2]CCO; 3.882
4-nitrophenyl: CN(Cc1ccc([N+](=O)[O-])cc1)C(=O)CCCO; CN([C]=O)Cc1ccc([N+](=O)[O-])cc1 + [CH2]CCO; 3.884

## Deprotonation enthalpy

substituent: molecule; product; deprotonation enthalpy (eV)
hydroxy: OCNc1cccc(Cc2ccccc2)c1; OC[N-]c1cccc(Cc2ccccc2)c1; 15.492
aminomethyl: NCCNc1cccc(Cc2ccccc2)c1; NCC[N-]c1cccc(Cc2ccccc2)c1; 15.524
methoxy: COCNc1cccc(Cc2ccccc2)c1; COC[N-]c1cccc(Cc2ccccc2)c1; 15.542
ethyl: CCCNc1cccc(Cc2ccccc2)c1; CCC[N-]c1cccc(Cc2ccccc2)c1; 15.631
H: CNc1cccc(Cc2ccccc2)c1; C[N-]c1cccc(Cc2ccccc2)c1; 15.724